Computed conformers of C1C[C@@H](CO[C@@H]2CCCS2)C[C@@H]2CCNC[C@]23CCC[C@H]3C1 (gas phase, atoms numbered as in the SMILES, hydrogens last, machine-learned potential, ±0.1 kcal/mol):

conformer: shape | energy above the lowest (kcal/mol)
1: C2-C3-C4-O5 60°; C3-C4-O5-C6 -173°; C4-O5-C6-C7 -175°; C11 on C12 equatorial; C18 on C17 axial; C21 on C17 equatorial | 0.00
2: C2-C3-C4-O5 70°; C3-C4-O5-C6 180°; C4-O5-C6-C7 -172°; C11 on C12 equatorial; C18 on C17 axial; C21 on C17 equatorial | 1.66
3: C2-C3-C4-O5 -66°; C3-C4-O5-C6 178°; C4-O5-C6-C7 -177°; C11 on C12 equatorial; C18 on C17 axial; C21 on C17 equatorial | 2.20
4: C2-C3-C4-O5 69°; C3-C4-O5-C6 -179°; C4-O5-C6-C7 -171°; C11 on C12 equatorial; C18 on C17 axial; C21 on C17 equatorial | 2.74
5: C2-C3-C4-O5 -179°; C3-C4-O5-C6 174°; C4-O5-C6-C7 55°; C11 on C12 equatorial; C18 on C17 axial; C21 on C17 equatorial | 3.00